**Conformers (calculated, gas phase, atoms numbered as in the SMILES, hydrogens last, ±0.4 kJ/mol)**

**NC/C=C(/CF)C1CC1**

| conformer | shape | energy above the lowest (kJ/mol) |
| --- | --- | --- |
| 1 | H10-N1-C2-C3 -177°; N1-C2-C3-C4 -138°; C3-C4-C5-F6 -120°; C3-C4-C7-C8 -117° | 0.0 |
| 2 | H10-N1-C2-C3 55°; N1-C2-C3-C4 -118°; C3-C4-C5-F6 -108°; C3-C4-C7-C8 61° | 0.7 |
| 3 | H10-N1-C2-C3 -168°; N1-C2-C3-C4 -102°; C3-C4-C5-F6 -117°; C3-C4-C7-C8 112° | 3.0 |
| 4 | H10-N1-C2-C3 63°; N1-C2-C3-C4 132°; C3-C4-C5-F6 -108°; C3-C4-C7-C8 137° | 5.8 |
| 5 | H10-N1-C2-C3 57°; N1-C2-C3-C4 78°; C3-C4-C5-F6 1°; C3-C4-C7-C8 139° | 6.8 |

**NC/C=C(/Cl)C1CC1**

| conformer | shape | energy above the lowest (kJ/mol) |
| --- | --- | --- |
| 1 | H9-N1-C2-C3 -63°; N1-C2-C3-C4 -117°; C3-C4-C6-C7 51° | 0.0 |
| 2 | H9-N1-C2-C3 -168°; N1-C2-C3-C4 -100°; C3-C4-C6-C7 40° | 0.3 |
| 3 | H9-N1-C2-C3 -59°; N1-C2-C3-C4 -120°; C3-C4-C6-C7 -118° | 0.4 |
| 4 | H9-N1-C2-C3 -60°; N1-C2-C3-C4 54°; C3-C4-C6-C7 47° | 5.6 |
| 5 | H9-N1-C2-C3 -178°; N1-C2-C3-C4 -125°; C3-C4-C6-C7 -120° | 6.0 |

**NC/C=C(/c1ccc([N+](=O)[O-])cc1)C1CC1**

| conformer | shape | energy above the lowest (kJ/mol) |
| --- | --- | --- |
| 1 | H17-N1-C2-C3 -172°; N1-C2-C3-C4 -130°; C3-C4-C5-C6 -35°; C7-C8-N9-O10 1°; C3-C4-C14-C15 64° | 0.0 |
| 2 | H17-N1-C2-C3 -61°; N1-C2-C3-C4 -123°; C3-C4-C5-C6 -35°; C7-C8-N9-O10 1°; C3-C4-C14-C15 136° | 0.6 |
| 3 | H17-N1-C2-C3 67°; N1-C2-C3-C4 -137°; C3-C4-C5-C6 33°; C7-C8-N9-O10 178°; C3-C4-C14-C15 -62° | 1.2 |
| 4 | H17-N1-C2-C3 61°; N1-C2-C3-C4 122°; C3-C4-C5-C6 -33°; C7-C8-N9-O10 1°; C3-C4-C14-C15 62° | 1.4 |
| 5 | H17-N1-C2-C3 -57°; N1-C2-C3-C4 -105°; C3-C4-C5-C6 -34°; C7-C8-N9-O10 179°; C3-C4-C14-C15 53° | 2.9 |

**NC/C=C(\c1ccc([N+](=O)[O-])cc1)C1CC1**

| conformer | shape | energy above the lowest (kJ/mol) |
| --- | --- | --- |
| 1 | H17-N1-C2-C3 -177°; N1-C2-C3-C4 -136°; C3-C4-C5-C6 129°; C7-C8-N9-O10 178°; C3-C4-C14-C15 101° | 0.0 |
| 2 | H17-N1-C2-C3 67°; N1-C2-C3-C4 -124°; C3-C4-C5-C6 -107°; C7-C8-N9-O10 -179°; C3-C4-C14-C15 -24° | 0.8 |
| 3 | H17-N1-C2-C3 176°; N1-C2-C3-C4 -137°; C3-C4-C5-C6 -45°; C7-C8-N9-O10 3°; C3-C4-C14-C15 -15° | 1.5 |
| 4 | H17-N1-C2-C3 64°; N1-C2-C3-C4 138°; C3-C4-C5-C6 -124°; C7-C8-N9-O10 -179°; C3-C4-C14-C15 -96° | 5.3 |
| 5 | H17-N1-C2-C3 -66°; N1-C2-C3-C4 123°; C3-C4-C5-C6 89°; C7-C8-N9-O10 1°; C3-C4-C14-C15 -34° | 5.5 |

**Nc1ccc(/C(=C\CCl)C2CC2)cc1**

| conformer | shape | energy above the lowest (kJ/mol) |
| --- | --- | --- |
| 1 | H15-N1-C2-C3 -27°; C4-C5-C6-C7 -135°; C6-C7-C8-Cl9 -108°; C5-C6-C10-C11 -167° | 0.0 |
| 2 | H15-N1-C2-C3 -26°; C4-C5-C6-C7 131°; C6-C7-C8-Cl9 107°; C5-C6-C10-C11 -150° | 2.7 |
| 3 | H15-N1-C2-C3 -27°; C4-C5-C6-C7 51°; C6-C7-C8-Cl9 -107°; C5-C6-C10-C11 143° | 4.2 |
| 4 | H15-N1-C2-C3 -156°; C4-C5-C6-C7 -64°; C6-C7-C8-Cl9 -118°; C5-C6-C10-C11 -158° | 7.5 |
| 5 | H15-N1-C2-C3 26°; C4-C5-C6-C7 107°; C6-C7-C8-Cl9 -117°; C5-C6-C10-C11 -159° | 8.0 |

**Nc1ccc(/C(=C/OC(F)(F)F)C2CC2)cc1**

| conformer | shape | energy above the lowest (kJ/mol) |
| --- | --- | --- |
| 1 | H18-N1-C2-C3 -27°; C4-C5-C6-C7 145°; C6-C7-O8-C9 172°; C7-O8-C9-F10 -61°; C5-C6-C13-C14 -114° | 0.0 |
| 2 | H18-N1-C2-C3 -28°; C4-C5-C6-C7 33°; C6-C7-O8-C9 -169°; C7-O8-C9-F10 -60°; C5-C6-C13-C14 52° | 0.1 |
| 3 | H18-N1-C2-C3 -157°; C4-C5-C6-C7 -143°; C6-C7-O8-C9 -175°; C7-O8-C9-F10 180°; C5-C6-C13-C14 112° | 0.1 |
| 4 | H18-N1-C2-C3 -155°; C4-C5-C6-C7 -32°; C6-C7-O8-C9 -171°; C7-O8-C9-F10 -60°; C5-C6-C13-C14 154° | 2.6 |
| 5 | H18-N1-C2-C3 -26°; C4-C5-C6-C7 -44°; C6-C7-O8-C9 179°; C7-O8-C9-F10 60°; C5-C6-C13-C14 140° | 3.8 |